Bonds broken and formed, calculated (gas phase, 298.15 K, bond dissociation enthalpies in kcal/mol, from a machine-learned potential, ±0.7 kcal/mol)

Cc1c(Cl)c(N(C)C)cc(Cl)c1SC1CCC1 + ClCl (chlorine) → Cc1c(Cl)c(N(C)C)c(Cl)c(Cl)c1SC1CCC1 + Cl (hydrogen chloride); broken C-H in Cc1c(Cl)c(N(C)C)cc(Cl)c1SC1CCC1 113.3, Cl-Cl in ClCl (chlorine) 57.8; formed C-Cl in Cc1c(Cl)c(N(C)C)c(Cl)c(Cl)c1SC1CCC1 90.3, H-Cl in Cl (hydrogen chloride) 103.0; ΔH 171.1 - 193.3 = -22.2 kcal/mol